## Bond dissociation enthalpy by substituent (computed, gas phase, 298.15 K, machine-learned potential, ±0.5 kcal/mol)

substituent	molecule	product	bond dissociation enthalpy (kcal/mol)
dimethylphosphino	CP(C)C(O)(C#N)CB(O)O	CP(C)C(O)(C#N)[CH]B(O)O + [H]	95.1
4-aminophenyl	N#CC(O)(CB(O)O)c1ccc(N)cc1	N#CC(O)([CH]B(O)O)c1ccc(N)cc1 + [H]	96.5
isopropyl	CC(C)C(O)(C#N)CB(O)O	CC(C)C(O)(C#N)[CH]B(O)O + [H]	96.6
dihydroxyboryl	N#CC(O)(CB(O)O)B(O)O	N#CC(O)([CH]B(O)O)B(O)O + [H]	97.4
ethyl	CCC(O)(C#N)CB(O)O	CCC(O)(C#N)[CH]B(O)O + [H]	97.5
H	N#CC(O)CB(O)O	N#CC(O)[CH]B(O)O + [H]	97.7
trifluoromethoxy	N#CC(O)(CB(O)O)OC(F)(F)F	N#CC(O)([CH]B(O)O)OC(F)(F)F + [H]	99.0

substituent	molecule	product	bond dissociation enthalpy (kcal/mol)
ethyl	CCCCCCC[N+](=O)[O-]	[CH2]CCC + [CH2]CC[N+](=O)[O-]	89.4
aminomethyl	NCCCCCC[N+](=O)[O-]	[CH2]CCN + [CH2]CC[N+](=O)[O-]	89.4
cyclopropyl	O=[N+]([O-])CCCCCC1CC1	[CH2]CC[N+](=O)[O-] + [CH2]CC1CC1	89.6
dimethylamino	CN(C)CCCCC[N+](=O)[O-]	[CH2]CN(C)C + [CH2]CC[N+](=O)[O-]	89.8
carboxy	O=C(O)CCCCC[N+](=O)[O-]	[CH2]CC(=O)O + [CH2]CC[N+](=O)[O-]	90.2
fluoro	O=[N+]([O-])CCCCCF	[CH2]CC[N+](=O)[O-] + [CH2]CF	90.6
methoxy	COCCCCC[N+](=O)[O-]	[CH2]COC + [CH2]CC[N+](=O)[O-]	90.8
cyano	N#CCCCCC[N+](=O)[O-]	[CH2]CC#N + [CH2]CC[N+](=O)[O-]	90.9

substituent	molecule	product	bond dissociation enthalpy (kcal/mol)
4-pyridyl	c1cc(CCCC2CCC2)ccn1	[CH2]c1ccncc1 + [CH2]CC1CCC1	78.6
methylthio	CSCCCC1CCC1	[CH2]SC + [CH2]CC1CCC1	81.6
amino	NCCCC1CCC1	[CH2]N + [CH2]CC1CCC1	81.9
cyclobutyl	C1CC(CCCC2CCC2)C1	[CH2]C1CCC1 + [CH2]CC1CCC1	88.3
aminomethyl	NCCCCC1CCC1	[CH2]CN + [CH2]CC1CCC1	89.0
H	CCCC1CCC1	[CH3] + [CH2]CC1CCC1	89.4
bromo	BrCCCC1CCC1	[CH2]Br + [CH2]CC1CCC1	90.0
fluoro	FCCCC1CCC1	[CH2]F + [CH2]CC1CCC1	92.0